**Conformers of C=C[C@@H]1C[C@H](/N=N/c2c[nH]cn2)[C@@H](S(C)(=O)=O)CO1, calculated (isolated molecules, atoms numbered as in the SMILES, hydrogens last, machine-learned potential, ±0.4 kJ/mol)**

conformer: shape | relative energy (kJ/mol)
1: C1-C2-C3-C4 121°; C4-C5-N6-N7 89°; N6-N7-C8-C9 174°; C5-C13-S14-C15 -82°; C2 on C3 equatorial; N6 on C5 equatorial; S14 on C13 equatorial | 0.0
2: C1-C2-C3-C4 -11°; C4-C5-N6-N7 90°; N6-N7-C8-C9 175°; C5-C13-S14-C15 -83°; C2 on C3 equatorial; N6 on C5 equatorial; S14 on C13 equatorial | 2.7
3: C1-C2-C3-C4 120°; C4-C5-N6-N7 122°; N6-N7-C8-C9 -14°; C5-C13-S14-C15 45°; C2 on C3 equatorial; N6 on C5 equatorial; S14 on C13 equatorial | 6.2
4: C1-C2-C3-C4 121°; C4-C5-N6-N7 97°; N6-N7-C8-C9 4°; C5-C13-S14-C15 -67°; C2 on C3 equatorial; N6 on C5 equatorial; S14 on C13 equatorial | 6.3
5: C1-C2-C3-C4 119°; C4-C5-N6-N7 -92°; N6-N7-C8-C9 -7°; C5-C13-S14-C15 -74°; C2 on C3 equatorial; N6 on C5 equatorial; S14 on C13 equatorial | 7.5